Isomers of C11H20BN3O3, calculated (gas phase, 298.15 K, ±0.3 kcal/mol)

isomer,ΔH relative to the lowest isomer listed (kcal/mol)
OB(O)N1CCC[C@@H]2OC[C@@H](/N=C/C3CNC3)[C@@H]21,0.0
OB(O)N1CCC[C@@H]2OC[C@H](/N=C/C3CNC3)[C@H]21,7.6
OB(O)N1CCC[C@@H]2OC[C@@H](/N=C\C3CNC3)[C@@H]21,8.4
OB(O)N1CCC[C@@H]2OC[C@@H](/N=C\C3CNC3)[C@H]21,13.3